**Reaction energies, calculated (gas phase, 298.15 K, ±0.04 eV)**

reaction: type, ΔH (eV), Gibbs energy of reaction (eV), log10 K
Cc1cncnc1C(=O)NC1(Br)CCS1 + ammonia (N) → Cc1cncnc1C(=O)NC1(N)CCS1 + hydrogen bromide (Br): exchange of bromine for amino, -0.126, -0.103, 1.7
Cc1cncnc1C(=O)NC1(Br)CCS1 + chlorine (ClCl) → Cc1cnc(Cl)nc1C(=O)NC1(Br)CCS1 + hydrogen chloride (Cl): chlorination of the aromatic ring, -1.254, -1.233, 20.8
Cc1cncnc1C(=O)NC1(Br)CCS1 + water (O) → Cc1cncnc1C(=O)O + NC1(Br)CCS1: hydrolysis of the C(=O)-N bond, 0.194, 0.106, -1.8
Cc1cncnc1C(=O)NC1(Br)CCS1 → Cc1cncnc1C(=O)NC1=CCS1 + hydrogen bromide (Br): loss of hydrogen bromide, 0.618, 0.123, -2.1